# Bond dissociation enthalpy by substituent (computed, gas phase, 298.15 K, ±0.02 eV)

substituent: molecule, product, bond dissociation enthalpy (eV)
trimethylsilyl: C[Si](C)(C)c1ccc(CC(=O)O)cc1, C[Si](C)(C)c1[c]cc(CC(=O)O)cc1 + [H], 4.803
cyclopropyl: O=C(O)Cc1ccc(C2CC2)cc1, O=C(O)Cc1c[c]c(C2CC2)cc1 + [H], 4.874
methyl: Cc1ccc(CC(=O)O)cc1, Cc1[c]cc(CC(=O)O)cc1 + [H], 4.883
H: O=C(O)Cc1ccccc1 (carboxymethylbenzene), O=C(O)Cc1c[c]ccc1 + [H], 4.888
hydroxy: O=C(O)Cc1ccc(O)cc1, O=C(O)Cc1c[c]c(O)cc1 + [H], 4.915
acetoxy: CC(=O)Oc1ccc(CC(=O)O)cc1, CC(=O)Oc1[c]cc(CC(=O)O)cc1 + [H], 4.933
fluoro: O=C(O)Cc1ccc(F)cc1, O=C(O)Cc1c[c]c(F)cc1 + [H], 5.000
nitro: O=C(O)Cc1ccc([N+](=O)[O-])cc1, O=C(O)Cc1c[c]c([N+](=O)[O-])cc1 + [H], 5.014